Calculated conformers of N#C[C@H]1CC[C@H](C(F)(F)F)C1=O (isolated molecules, atoms numbered as in the SMILES, hydrogens last, machine-learned potential, ±0.4 kJ/mol):

conformer: shape; ΔE (kJ/mol)
1: C5-C6-C7-F8 -65°; 0.00
2: C5-C6-C7-F8 -179°; 1.85